Computed conformers (gas phase, atoms numbered as in the SMILES, hydrogens last, from a machine-learned potential, ±0.004 eV):

CO[C@H]1CCN[C@@H]1NN:

conformer: shape | relative energy (eV)
1: C1-O2-C3-C4 169°; N6-C7-N8-N9 51°; C7-N8-N9-H21 -32° | 0.000
2: C1-O2-C3-C4 78°; N6-C7-N8-N9 51°; C7-N8-N9-H21 -32° | 0.014
3: C1-O2-C3-C4 81°; N6-C7-N8-N9 59°; C7-N8-N9-H21 164° | 0.051
4: C1-O2-C3-C4 173°; N6-C7-N8-N9 -55°; C7-N8-N9-H21 -146° | 0.115
5: C1-O2-C3-C4 -64°; N6-C7-N8-N9 65°; C7-N8-N9-H21 86° | 0.136

O=C(CF)C[C@H](O)c1ccco1:

1: O1-C2-C3-F4 -177°; O1-C2-C5-C6 3°; C2-C5-C6-O7 -62°; C5-C6-O7-H18 67°; C5-C6-C8-C9 121°; hydrogen bond O7-H···O1 2.15 Å | 0.000
2: O1-C2-C3-F4 -174°; O1-C2-C5-C6 -14°; C2-C5-C6-O7 61°; C5-C6-O7-H18 -62°; C5-C6-C8-C9 145°; hydrogen bond O7-H···O1 2.09 Å | 0.017
3: O1-C2-C3-F4 -176°; O1-C2-C5-C6 -12°; C2-C5-C6-O7 60°; C5-C6-O7-H18 -61°; C5-C6-C8-C9 143°; hydrogen bond O7-H···O1 2.08 Å | 0.018
4: O1-C2-C3-F4 4°; O1-C2-C5-C6 12°; C2-C5-C6-O7 -64°; C5-C6-O7-H18 65°; C5-C6-C8-C9 121°; hydrogen bond O7-H···O1 2.11 Å | 0.069